Computed bonds broken and formed (isolated molecules, 298.15 K, bond dissociation enthalpies in kcal/mol, ±0.6 kcal/mol)

COCC1NC1[N+](=O)[O-] + hydrogen chloride (Cl) -> COCC1(Cl)NC1[N+](=O)[O-] + hydrogen ([H][H]); broken C-H in COCC1NC1[N+](=O)[O-] 104.8, Cl-H in hydrogen chloride (Cl) 103.0; formed C-Cl in COCC1(Cl)NC1[N+](=O)[O-] 85.6, H-H in hydrogen ([H][H]) 104.1; ΔH 207.8 - 189.7 = 18.1 kcal/mol

COc1ccc(C2NC2C(C)(C)C)cc1 + chlorine (ClCl) -> COc1ccc(Cl)cc1 + CC(C)(C)C1NC1Cl; broken C-C in COc1ccc(C2NC2C(C)(C)C)cc1 110.3, Cl-Cl in chlorine (ClCl) 57.8; formed C-Cl in COc1ccc(Cl)cc1 97.5, C-Cl in CC(C)(C)C1NC1Cl 89.6; ΔH 168.1 - 187.1 = -19.0 kcal/mol